Computed conformers (isolated molecules, atoms numbered as in the SMILES, hydrogens last, ±0.4 kJ/mol):

**CC#CCC(=N)OCOc1ccccc1**

conformer: shape, ΔE (kJ/mol)
1: C3-C4-C5-N6 2°; C4-C5-O7-C8 -173°; C5-O7-C8-O9 81°; O7-C8-O9-C10 73°; C8-O9-C10-C11 -10°, 0.00
2: C3-C4-C5-N6 1°; C4-C5-O7-C8 -180°; C5-O7-C8-O9 -178°; O7-C8-O9-C10 77°; C8-O9-C10-C11 172°, 0.36
3: C3-C4-C5-N6 -2°; C4-C5-O7-C8 179°; C5-O7-C8-O9 -178°; O7-C8-O9-C10 -78°; C8-O9-C10-C11 -170°, 0.37
4: C3-C4-C5-N6 1°; C4-C5-O7-C8 180°; C5-O7-C8-O9 -177°; O7-C8-O9-C10 -78°; C8-O9-C10-C11 11°, 0.40
5: C3-C4-C5-N6 -116°; C4-C5-O7-C8 -171°; C5-O7-C8-O9 171°; O7-C8-O9-C10 -76°; C8-O9-C10-C11 12°, 7.70

**c1nnc(CN[C@@H]2CC[C@@H]3CCC[C@H]4CCCC[C@@]432)o1**

1: N3-C4-C5-N6 118°; C4-C5-N6-C7 -55°; C5-N6-C7-C8 -66°, 0.00
2: N3-C4-C5-N6 -111°; C4-C5-N6-C7 57°; C5-N6-C7-C8 -86°, 2.83
3: N3-C4-C5-N6 97°; C4-C5-N6-C7 -177°; C5-N6-C7-C8 -67°, 5.68
4: N3-C4-C5-N6 119°; C4-C5-N6-C7 -55°; C5-N6-C7-C8 -63°, 9.26

**c1nnc(CN[C@@H]2CC[C@@H]3CCC[C@H]4CCCC[C@]432)o1**

1: N3-C4-C5-N6 -52°; C4-C5-N6-C7 -59°; C5-N6-C7-C8 -66°, 0.00
2: N3-C4-C5-N6 112°; C4-C5-N6-C7 -78°; C5-N6-C7-C8 -82°, 0.90
3: N3-C4-C5-N6 -16°; C4-C5-N6-C7 -71°; C5-N6-C7-C8 -77°, 3.33
4: N3-C4-C5-N6 122°; C4-C5-N6-C7 -56°; C5-N6-C7-C8 -71°, 3.66
5: N3-C4-C5-N6 -125°; C4-C5-N6-C7 -179°; C5-N6-C7-C8 -73°, 8.79

**c1nnc(CN[C@@H]2CC[C@H]3CCC[C@@H]4CCCC[C@@]432)o1**

1: N3-C4-C5-N6 106°; C4-C5-N6-C7 -79°; C5-N6-C7-C8 -79°; C9 on C10 axial; C15 on C14 equatorial; C18 on C19 axial; C7 on C19 equatorial; C13 on C14 axial; C7 on C19 axial; C10 on C19 equatorial, 0.00
2: N3-C4-C5-N6 -23°; C4-C5-N6-C7 164°; C5-N6-C7-C8 -74°; C9 on C10 axial; C15 on C14 equatorial; C18 on C19 axial; C7 on C19 equatorial; C13 on C14 axial; C7 on C19 axial; C10 on C19 equatorial, 4.80
3: N3-C4-C5-N6 125°; C4-C5-N6-C7 179°; C5-N6-C7-C8 -73°; C9 on C10 axial; C15 on C14 equatorial; C18 on C19 axial; C7 on C19 equatorial; C13 on C14 axial; C7 on C19 axial; C10 on C19 equatorial, 6.15
4: N3-C4-C5-N6 -97°; C4-C5-N6-C7 174°; C5-N6-C7-C8 -147°; C9 on C10 axial; C15 on C14 equatorial; C18 on C19 axial; C7 on C19 equatorial; C13 on C14 axial; C7 on C19 axial; C10 on C19 equatorial, 10.15